Bond lengths and angles (computed, isolated molecules, atoms numbered as in the SMILES, hydrogens last)

**F[C@H](Cl)Cc1ccncc1**

bond,length (Å)
F1-C2,1.365
C2-Cl3,1.775
C2-C4,1.513
C4-C5,1.503
C5:C6,1.391
C6:C7,1.390
C7:N8,1.334
N8:C9,1.336
C9:C10,1.389
C10:C5,1.391

angle,value (degrees)
F1-C2-Cl3,108.3
F1-C2-C4,110.0
Cl3-C2-C4,110.4
C2-C4-C5,111.6
C4-C5-C6,121.1
C4-C5-C10,121.5
C6-C5-C10,117.4
C5-C6-C7,119.2
C6-C7-N8,123.7
C7-N8-C9,116.7
N8-C9-C10,123.9
C9-C10-C5,119.1

**FC(F)(F)[C@H](Cl)C[C@@H]1CO1**

bond,length (Å)
F1-C2,1.340
C2-F3,1.333
C2-F4,1.329
C2-C5,1.518
C5-Cl6,1.778
C5-C7,1.520
C7-C8,1.500
C8-C9,1.460
C9-O10,1.432
O10-C8,1.430

angle,value (degrees)
F1-C2-F3,107.5
F1-C2-F4,107.5
F1-C2-C5,109.3
F3-C2-F4,108.0
F3-C2-C5,112.2
F4-C2-C5,112.2
C2-C5-Cl6,108.8
C2-C5-C7,111.7
Cl6-C5-C7,111.1
C5-C7-C8,111.2
C7-C8-C9,120.9
C7-C8-O10,114.6
C9-C8-O10,59.4
C8-C9-O10,59.3